# Enthalpies of isomers (calculated, isolated molecules, 298.15 K)

## C6H11F3N2 (±0.02 eV)

isomer: relative enthalpy (eV)
C/N=C(\CN(C)C)C(F)(F)F: 1.513
CN(C)C/C=N/CC(F)(F)F: 1.293
NN1CCC(C(F)(F)F)CC1: 0.940
CN1CCCN[C@@H]1C(F)(F)F: 0.797
FC(F)(F)[C@@H]1CCNCNC1: 0.624
CN1CCN(C(F)(F)F)CC1: 0.589
CN[C@@H]1NCC[C@H]1C(F)(F)F: 0.536
NCN1CC[C@@H](C(F)(F)F)C1: 0.458
NC[C@@H]1CCN(C(F)(F)F)C1: 0.378
NC1CCN(C(F)(F)F)CC1: 0.114
N[C@@]1(C(F)(F)F)CCCCN1: 0.041
N[C@@H]1CCC[C@H](C(F)(F)F)N1: 0.000

## C8H12O2S (±0.02 eV)

C=CO[C@@H](C=C)/C=C/[S@@](C)=O: 1.448
C=C[C@@H](O/C=C\[C@H]1CO1)SC: 1.384
C=C/C=C/[C@@H](OC=C)[S@](C)=O: 1.289
CS(=O)(=O)CC#CCC1CC1: 1.234
C[S@@](=O)[C@@H](C=O)/C=C/C1CC1: 0.933
C=C(C)/C=C/[C@@H](C=O)[S@](C)=O: 0.421
C=CO[C@@H](/C=C/C(C)=O)SC: 0.098
C=C[C@@H](O/C=C/C(C)=O)SC: 0.000

## C16H21N5O2 (±0.014 eV)

CN(C)[C@@H]1CC[C@](N(C)c2cccc3cncnc23)([N+](=O)[O-])C1: 0.001
CN(C)[C@@H]1CC[C@@](N(C)c2cccc3cncnc23)([N+](=O)[O-])C1: 0.000

## C6H6ClNO (±0.018 eV)

C#C/C=N/C(=O)CCCl: 2.477
C#C[C@@H]1NC(=O)[C@H]1CCl: 2.322
C#CC[C@@H]1C(=O)N[C@H]1Cl: 2.192
C=Cc1cc(CCl)no1: 2.120
CC#C[C@@H]1C(=O)N[C@H]1Cl: 2.099
ONc1ccccc1Cl: 1.753
COc1ccncc1Cl: 0.867
COc1ccc(Cl)nc1: 0.834
OCc1ccnc(Cl)c1: 0.508
COc1cc(Cl)ccn1: 0.498
CC(=O)c1ccc(Cl)[nH]1: 0.232
Oc1cc(CCl)ccn1: 0.000

## C9H7Cl2N (±0.01 eV)

Cl/N=C\C=C/c1ccc(Cl)cc1: 0.238
Cl/N=C/C=C\c1ccc(Cl)cc1: 0.126
Cl/N=C\C=C\c1ccc(Cl)cc1: 0.029
Cl/N=C/C=C/c1ccc(Cl)cc1: 0.000

## C17H27NO2S (±0.013 eV)

C=C[C@@H]1C[C@@H](CCO)SC[C@@H]1[C@@H](O)[C@@H](CC#N)CC1CC1: 0.058
C=C[C@@H]1C[C@@H](CCO)SC[C@H]1[C@@H](O)[C@@H](CC#N)CC1CC1: 0.058
C=C[C@@H]1C[C@@H](CCO)SC[C@@H]1[C@@H](O)[C@H](CC#N)CC1CC1: 0.000

## C12H16N2O (±0.011 eV)

CC(=O)Nc1cccc(/C=C\CCN)c1: 0.017
CC(=O)Nc1cccc(/C=C/CCN)c1: 0.000

## C9H10N2O4S (±0.03 eV)

C=CCNS(=O)(=O)c1cccc([N+](=O)[O-])c1: 0.754
O=S(=O)(C/C=N/O)c1cccc(/C=N/O)c1: 0.615
O=[N+]([O-])c1cc(C[C@@H]2COSC2)cc(O)n1: 0.393
C#COc1nsc(O[C@@H](C)OC)c1C(N)=O: 0.000